Conformers of CC(=O)N[C@]12CCCS[C@H]1CCNC2, calculated (isolated molecules, atoms numbered as in the SMILES, hydrogens last, machine-learned potential, ±0.1 kcal/mol):

conformer: shape | relative energy (kcal/mol)
1: C1-C2-N4-C5 171°; C2-N4-C5-C6 64°; N4 on C5 equatorial; C14 on C5 axial; C11 on C10 equatorial; N4 on C5 axial; C6 on C5 equatorial; S9 on C10 axial | 0.00
2: C1-C2-N4-C5 -167°; C2-N4-C5-C6 -68°; N4 on C5 equatorial; C14 on C5 axial; C11 on C10 equatorial; N4 on C5 axial; C6 on C5 equatorial; S9 on C10 axial | 3.83
3: C1-C2-N4-C5 -21°; C2-N4-C5-C6 65°; N4 on C5 equatorial; C14 on C5 axial; C11 on C10 equatorial; N4 on C5 axial; C6 on C5 equatorial; S9 on C10 axial; hydrogen bond N4-H···N13 2.21 Å | 6.43
4: C1-C2-N4-C5 177°; C2-N4-C5-C6 -60° | 7.08